# Geometry of C=C[C@H]1CC[C@H](/N=N/c2cnc3nn[nH]c3c2)CC[C@@H]1CCO, C16H22N6O (calculated, gas phase, Å, at the energy minimum)

Rotational constants (GHz): 0.612, 0.092, 0.086

45
C=C[C@H]1CC[C@H](/N=N/c2cnc3nn[nH]c3c2)CC[C@@H]1CCO
C 0.8394 4.8127 -0.3095
C 0.6124 4.0280 0.7435
C 1.1921 2.6663 1.0256
C 0.0580 1.7159 1.4569
C -1.0479 1.5481 0.4140
C -0.8340 0.4238 -0.5978
N -1.2143 -0.8397 0.0431
N -2.0117 -1.5052 -0.6424
C -2.3921 -2.7530 -0.0565
C -1.7835 -3.2949 1.1086
N -2.1237 -4.4470 1.6551
C -3.1153 -5.0946 1.0258
N -3.6572 -6.3051 1.3907
N -4.5821 -6.6004 0.5427
N -4.6702 -5.6132 -0.3844
C -3.7664 -4.6394 -0.1248
C -3.4024 -3.4271 -0.7094
C 0.6114 0.2513 -1.0691
C 1.3622 1.5640 -1.3057
C 2.1040 2.1226 -0.0819
C 3.1008 1.1230 0.5163
C 4.0438 0.5015 -0.4909
O 4.7216 1.5544 -1.1681
H 0.3686 5.7826 -0.3825
H 1.4960 4.5247 -1.1186
H -0.0656 4.3930 1.5109
H 1.8265 2.7935 1.9119
H 0.4637 0.7414 1.7353
H -0.3812 2.1286 2.3673
H -1.1683 2.4823 -0.1375
H -2.0023 1.3631 0.9103
H -1.4877 0.5819 -1.4593
H -0.9886 -2.7367 1.5809
H -5.3500 -5.6943 -1.1178
H -3.8531 -3.0125 -1.5993
H 0.5887 -0.3402 -1.9859
H 1.1393 -0.3575 -0.3327
H 0.6719 2.3192 -1.6881
H 2.1007 1.4109 -2.0935
H 2.7067 2.9580 -0.4424
H 3.6976 1.6478 1.2654
H 2.5844 0.3151 1.0405
H 4.7577 -0.1431 0.0284
H 3.4922 -0.1174 -1.2050
H 5.3582 1.1677 -1.7702